Reaction thermochemistry (computed, gas phase, 298.15 K, from a machine-learned potential, ±0.6 kcal/mol):

reaction: type; heat of reaction (kcal/mol)
- FC1CCC(F)C1 + chlorine (ClCl) = FC1CCC(F)C1Cl + hydrogen chloride (Cl): chlorination of a saturated carbon; -26.4